Bond strengths (calculated, gas phase, 298.15 K, some bonds left out, from a machine-learned potential, ±0.5 kcal/mol):

C#Cc1cscc1C=C

| bond | radicals formed | bond dissociation enthalpy (kcal/mol) |
| --- | --- | --- |
| C-H | C#Cc1cscc1[C]=C + [H] | 104.1 |
| C-H | [CH]=Cc1cscc1C#C + [H] | 111.1 |
| C-H | C#Cc1cs[c]c1C=C + [H] | 117.7 |
| C-H | C#Cc1[c]scc1C=C + [H] | 118.9 |
| C-C | C#Cc1[c]csc1 + [CH]=C | 119.8 |
| C-C | [C]#C + C=Cc1[c]csc1 | 141.5 |

COC(=O)c1ccc(C(N)=O)o1

| bond | radicals formed | bond dissociation enthalpy (kcal/mol) |
| --- | --- | --- |
| C-O | [CH3] + NC(=O)c1ccc(C([O])=O)o1 | 89.5 |
| C-H | [CH2]OC(=O)c1ccc(C(N)=O)o1 + [H] | 99.4 |
| C-O | C[O] + NC(=O)c1ccc([C]=O)o1 | 100.3 |
| C-N | COC(=O)c1ccc([C]=O)o1 + [NH2] | 102.0 |
| C-C | COC(=O)c1cc[c]o1 + N[C]=O | 109.9 |
| C-C | CO[C]=O + NC(=O)c1cc[c]o1 | 113.7 |
| N-H | COC(=O)c1ccc(C([NH])=O)o1 + [H] | 114.4 |
| C-H | COC(=O)c1[c]cc(C(N)=O)o1 + [H] | 120.9 |
| C-H | COC(=O)c1c[c]c(C(N)=O)o1 + [H] | 121.6 |